Geometry of C#C[C@@H]1C[C@H](CN)C(=O)O1, C7H9NO2, computed (isolated molecules, Å, at the energy minimum):

Rotational constants (GHz): 2.398, 0.922, 0.798

19
C7H9NO2
H 1.413 -1.132 0.993
H -0.526 -2.133 1.948
C 1.121 1.161 -0.577
C 0.448 -0.753 0.643
C -0.628 -1.794 0.913
H 2.207 1.133 -0.469
C 0.476 2.876 -2.505
C 0.764 2.116 -1.617
H 1.204 -0.847 -1.422
H 0.214 3.554 -3.278
H -0.452 -2.652 0.264
H -0.435 -0.185 -1.225
O 0.575 1.599 0.688
H -2.240 -0.634 1.361
H -2.629 -1.982 0.541
N -1.944 -1.244 0.608
C 0.558 -0.246 -0.786
O -0.309 0.636 2.503
C 0.183 0.526 1.417